## Calculated isomers (isolated molecules, 298.15 K)

### C10H9F2NO (±0.2 kcal/mol)

{"isomer": "O=C(/C=C/c1ccncc1)CC(F)F", "delta_h_relative_to_the_lowest_isomer_listed_kcal_per_mol": 0.0}
{"isomer": "O=C(/C=C\\c1ccncc1)CC(F)F", "delta_h_relative_to_the_lowest_isomer_listed_kcal_per_mol": 4.0}

### C14H14O (±0.7 kcal/mol)

{"isomer": "Cc1ccc(Cc2cccc(O)c2)cc1", "delta_h_relative_to_the_lowest_isomer_listed_kcal_per_mol": 0.0}
{"isomer": "Cc1ccc(-c2ccc(CO)cc2)cc1", "delta_h_relative_to_the_lowest_isomer_listed_kcal_per_mol": 2.8}
{"isomer": "CC(=O)[C@@H]1C=C[C@H](c2ccccc2)C=C1", "delta_h_relative_to_the_lowest_isomer_listed_kcal_per_mol": 24.7}
{"isomer": "COc1cccc2ccc(C3CC3)cc12", "delta_h_relative_to_the_lowest_isomer_listed_kcal_per_mol": 26.2}
{"isomer": "C=CCc1cccc(Cc2ccco2)c1", "delta_h_relative_to_the_lowest_isomer_listed_kcal_per_mol": 31.7}
{"isomer": "Cc1ccc([C@H]2C[C@@H]2c2ccco2)cc1", "delta_h_relative_to_the_lowest_isomer_listed_kcal_per_mol": 34.4}
{"isomer": "C#Cc1ccc2cc(C(C)(C)C)oc2c1", "delta_h_relative_to_the_lowest_isomer_listed_kcal_per_mol": 39.9}
{"isomer": "C#CCC(=O)/C=C/CCc1ccccc1", "delta_h_relative_to_the_lowest_isomer_listed_kcal_per_mol": 58.5}
{"isomer": "C#C/C=C\\[C@H](Cc1ccccc1)OC=C", "delta_h_relative_to_the_lowest_isomer_listed_kcal_per_mol": 77.1}
{"isomer": "C=C[C@H](C#CC)O/C=C\\c1ccccc1", "delta_h_relative_to_the_lowest_isomer_listed_kcal_per_mol": 78.7}
{"isomer": "CC#C[C@H]1C[C@H]1/C=C\\Oc1ccccc1", "delta_h_relative_to_the_lowest_isomer_listed_kcal_per_mol": 81.9}
{"isomer": "C#CC/C=C(\\Oc1ccccc1)C1CC1", "delta_h_relative_to_the_lowest_isomer_listed_kcal_per_mol": 84.8}